**Tautomers, calculated (isolated molecules, 298.15 K, machine-learned potential, ±2 kJ/mol)**

{"tautomer_a": "C=C(O)OCN=C(O)OCCO", "tautomer_b": "CC(=O)OCNC(=O)OCCO", "delta_h_a_to_b_kj_per_mol": -184, "delta_g_a_to_b_kj_per_mol": -191, "b_at_equilibrium": ">99"}
{"tautomer_a": "CC(=O)OCN=C(O)OCCO", "tautomer_b": "CC(=O)OCNC(=O)OCCO", "delta_h_a_to_b_kj_per_mol": -66, "delta_g_a_to_b_kj_per_mol": -70, "b_at_equilibrium": ">99"}
{"tautomer_a": "C=C(O)OCNC(=O)OCCO", "tautomer_b": "CC(=O)OCNC(=O)OCCO", "delta_h_a_to_b_kj_per_mol": -105, "delta_g_a_to_b_kj_per_mol": -109, "b_at_equilibrium": ">99"}
{"tautomer_a": "C=C(O)OCN=C(O)OCCl", "tautomer_b": "CC(=O)OCNC(=O)OCCl", "delta_h_a_to_b_kj_per_mol": -187, "delta_g_a_to_b_kj_per_mol": -194, "b_at_equilibrium": ">99"}
{"tautomer_a": "CC(=O)OCN=C(O)OCCl", "tautomer_b": "CC(=O)OCNC(=O)OCCl", "delta_h_a_to_b_kj_per_mol": -67, "delta_g_a_to_b_kj_per_mol": -73, "b_at_equilibrium": ">99"}
{"tautomer_a": "C=C(O)OCNC(=O)OCCl", "tautomer_b": "CC(=O)OCNC(=O)OCCl", "delta_h_a_to_b_kj_per_mol": -113, "delta_g_a_to_b_kj_per_mol": -119, "b_at_equilibrium": ">99"}
{"tautomer_a": "C=C(O)OCNC(=O)OCOC(=C)O", "tautomer_b": "CC(=O)OCNC(=O)OCOC(C)=O", "delta_h_a_to_b_kj_per_mol": -220, "delta_g_a_to_b_kj_per_mol": -228, "b_at_equilibrium": ">99"}
{"tautomer_a": "C=C(O)OCOC(=O)NCOC(C)=O", "tautomer_b": "CC(=O)OCNC(=O)OCOC(C)=O", "delta_h_a_to_b_kj_per_mol": -113, "delta_g_a_to_b_kj_per_mol": -118, "b_at_equilibrium": ">99"}
{"tautomer_a": "C=C(O)OCNC(=O)OCOC(C)=O", "tautomer_b": "CC(=O)OCNC(=O)OCOC(C)=O", "delta_h_a_to_b_kj_per_mol": -114, "delta_g_a_to_b_kj_per_mol": -119, "b_at_equilibrium": ">99"}
{"tautomer_a": "C=C(O)OCN=C(O)OCOC(=C)O", "tautomer_b": "CC(=O)OCNC(=O)OCOC(C)=O", "delta_h_a_to_b_kj_per_mol": -292, "delta_g_a_to_b_kj_per_mol": -303, "b_at_equilibrium": ">99"}